Bond strengths, calculated (isolated molecules, 298.15 K, ±0.5 kcal/mol)

**NC(F)CB(O)O**

bond  radicals formed                       bond dissociation enthalpy (kcal/mol)
C-C   N[CH]F + [CH2]B(O)O                   91.6
C-H   NC(F)[CH]B(O)O + hydrogen atom ([H])  97.8
C-N   amino radical ([NH2]) + OB(O)C[CH]F   97.9
C-H   N[C](F)CB(O)O + hydrogen atom ([H])   100.1
N-H   [NH]C(F)CB(O)O + hydrogen atom ([H])  104.5
C-B   [CH2]C(N)F + O[B]O                    108.9
O-H   NC(F)CB([O])O + hydrogen atom ([H])   115.7
C-F   N[CH]CB(O)O + fluorine atom ([F])     116.5
B-O   NC(F)C[B]O + hydroxyl radical ([OH])  150.8

**C=CC=CC=CC#N**

bond  radicals formed                        bond dissociation enthalpy (kcal/mol)
C-H   C=[C]C=CC=CC#N + hydrogen atom ([H])   94.7
C-H   C=CC=C[C]=CC#N + hydrogen atom ([H])   100.1
C-H   C=CC=[C]C=CC#N + hydrogen atom ([H])   101.6
C-H   C=C[C]=CC=CC#N + hydrogen atom ([H])   104.0
C-H   C=CC=CC=[C]C#N + hydrogen atom ([H])   107.8
C-H   [CH]=CC=CC=CC#N + hydrogen atom ([H])  112.4
C-C   vinyl radical ([CH]=C) + [CH]=CC=CC#N  118.1
C-C   [CH]=CC=C + [CH]=CC#N                  122.1
C-C   [CH]=CC=CC=C + [C]#N                   134.2

**CSC(O)C(=O)CBr**

bond  radicals formed                           bond dissociation enthalpy (kcal/mol)
C-S   C[S] + O=C([CH]O)CBr                      55.2
C-Br  [CH2]C(=O)C(O)SC + bromine atom ([Br])    61.4
C-S   methyl radical ([CH3]) + O=C(CBr)C(O)[S]  75.9
C-H   CS[C](O)C(=O)CBr + hydrogen atom ([H])    76.9
C-C   CS[CH]O + O=[C]CBr                        78.1
C-O   CS[CH]C(=O)CBr + hydroxyl radical ([OH])  80.8
C-C   CSC(O)[C]=O + [CH2]Br                     85.0
C-H   CSC(O)C(=O)[CH]Br + hydrogen atom ([H])   91.8
C-H   [CH2]SC(O)C(=O)CBr + hydrogen atom ([H])  95.3
O-H   CSC([O])C(=O)CBr + hydrogen atom ([H])    106.8

**CC(=O)CCC(O)C#N**

bond  radicals formed                            bond dissociation enthalpy (kcal/mol)
C-C   [CH2]CC(C)=O + N#C[CH]O                    81.3
C-H   CC(=O)CC[C](O)C#N + hydrogen atom ([H])    84.6
C-C   acetyl radical (C[C]=O) + [CH2]CC(O)C#N    86.2
C-O   CC(=O)CC[CH]C#N + hydroxyl radical ([OH])  87.0
C-C   methyl radical ([CH3]) + N#CC(O)CC[C]=O    87.4
C-C   [CH2]C(C)=O + [CH2]C(O)C#N                 88.9
C-H   CC(=O)[CH]CC(O)C#N + hydrogen atom ([H])   92.7
C-H   [CH2]C(=O)CCC(O)C#N + hydrogen atom ([H])  96.6
C-H   CC(=O)C[CH]C(O)C#N + hydrogen atom ([H])   99.2
O-H   CC(=O)CCC([O])C#N + hydrogen atom ([H])    108.9
C-C   CC(=O)CC[CH]O + [C]#N                      112.8

**Cn1ncc(NO)n1**

bond  radicals formed                           bond dissociation enthalpy (kcal/mol)
N-O   Cn1ncc([NH])n1 + hydroxyl radical ([OH])  48.8
O-H   Cn1ncc(N[O])n1 + hydrogen atom ([H])      73.4
N-H   Cn1ncc([N]O)n1 + hydrogen atom ([H])      76.4
C-N   methyl radical ([CH3]) + ONC1=N[N]N=C1    83.2
C-N   Cn1n[c]cn1 + [NH]O                        89.9
C-H   [CH2]n1ncc(NO)n1 + hydrogen atom ([H])    93.6
C-H   Cn1n[c]c(NO)n1 + hydrogen atom ([H])      120.5

**CC(=O)OC(C)C(C)=O**

bond  radicals formed                              bond dissociation enthalpy (kcal/mol)
C-O   CC([O])=O + C[CH]C(C)=O                      80.2
C-C   C[CH]OC(C)=O + acetyl radical (C[C]=O)       81.0
C-C   CC(=O)[CH]OC(C)=O + methyl radical ([CH3])   81.4
C-C   CC(=O)OC(C)[C]=O + methyl radical ([CH3])    85.5
C-H   C[C](OC(C)=O)C(C)=O + hydrogen atom ([H])    89.8
C-C   methyl radical ([CH3]) + CC(=O)C(C)O[C]=O    95.3
C-H   [CH2]C(=O)C(C)OC(C)=O + hydrogen atom ([H])  96.7
C-O   acetyl radical (C[C]=O) + CC(=O)C(C)[O]      98.6
C-H   [CH2]C(=O)OC(C)C(C)=O + hydrogen atom ([H])  98.7
C-H   [CH2]C(OC(C)=O)C(C)=O + hydrogen atom ([H])  102.5